**Computed reaction enthalpies from bond strengths (gas phase, 298.15 K, bond dissociation enthalpies in kcal/mol, ±0.5 kcal/mol)**

CC(C)c1cccc(Br)n1 + hydrogen sulfide (S) → CC(C)c1cccc(S)n1 + hydrogen bromide (Br): ΔH -3.4 kcal/mol
  broken: C-Br in CC(C)c1cccc(Br)n1 77.6, S-H in hydrogen sulfide (S) 90.9
  formed: C-S in CC(C)c1cccc(S)n1 84.7, Br-H in hydrogen bromide (Br) 87.2

NC(CS)CS + hydrogen fluoride (F) → FCS + NCCS: ΔH 16.0 kcal/mol
  broken: C-C in NC(CS)CS 76.0, F-H in hydrogen fluoride (F) 136.3
  formed: C-F in FCS 105.6, C-H in NCCS 90.7

CC(O)C(=O)OCC(F)(F)F + ammonia (N) → CC(O)C(N)=O + OCC(F)(F)F: ΔH -0.5 kcal/mol
  broken: C-O in CC(O)C(=O)OCC(F)(F)F 100.4, N-H in ammonia (N) 107.2
  formed: C-N in CC(O)C(N)=O 100.6, O-H in OCC(F)(F)F 107.5

C=CCC=Cc1cccc(OC)c1 + hydrogen fluoride (F) → COc1cccc(F)c1 + C=CCC=C: ΔH 15.3 kcal/mol
  broken: C-C in C=CCC=Cc1cccc(OC)c1 116.7, F-H in hydrogen fluoride (F) 136.3
  formed: C-F in COc1cccc(F)c1 126.5, C-H in C=CCC=C 111.2

COC(=O)c1ccccc1F + hydrogen bromide (Br) → COC(=O)c1ccccc1Br + hydrogen fluoride (F): ΔH -2.9 kcal/mol
  broken: C-F in COC(=O)c1ccccc1F 123.7, Br-H in hydrogen bromide (Br) 87.2
  formed: C-Br in COC(=O)c1ccccc1Br 77.5, F-H in hydrogen fluoride (F) 136.3

CC(=O)CCC(C)C(C)(C)C + ammonia (N) → methylamine (CN) + CC(=O)CCCC(C)(C)C: ΔH 9.9 kcal/mol
  broken: C-C in CC(=O)CCC(C)C(C)(C)C 86.2, N-H in ammonia (N) 107.2
  formed: C-N in methylamine (CN) 84.2, C-H in CC(=O)CCCC(C)(C)C 99.3

CSCC(=O)C(=O)CN + methane (C) → CC(=O)CN + CSCC=O: ΔH 4.4 kcal/mol
  broken: C-C in CSCC(=O)C(=O)CN 73.9, C-H in methane (C) 104.7
  formed: C-C in CC(=O)CN 84.2, C-H in CSCC=O 90.0